# Conformers (calculated, isolated molecules, atoms numbered as in the SMILES, hydrogens last, from a machine-learned potential, ±0.004 eV)

## NC(=O)c1cc(-c2ccncc2)[nH]n1

conformer	shape	relative energy (eV)
1	H15-N1-C2-O3 0°; N1-C2-C4-C5 -179°; C5-C6-C7-C8 -153°	0.000
2	H15-N1-C2-O3 -11°; N1-C2-C4-C5 21°; C5-C6-C7-C8 -153°	0.268

## NC(=O)c1cc(C2CCC2)n[nH]1

conformer	shape	relative energy (eV)
1	H13-N1-C2-O3 177°; N1-C2-C4-C5 -1°; C5-C6-C7-C8 128°	0.000
2	H13-N1-C2-O3 -179°; N1-C2-C4-C5 0°; C5-C6-C7-C8 -53°	0.002
3	H13-N1-C2-O3 0°; N1-C2-C4-C5 1°; C5-C6-C7-C8 48°	0.032
4	H13-N1-C2-O3 3°; N1-C2-C4-C5 0°; C5-C6-C7-C8 -172°	0.048

## NC(=O)c1cc(Cc2ccccc2)n[nH]1

conformer	shape	relative energy (eV)
1	H16-N1-C2-O3 6°; N1-C2-C4-C5 -1°; C5-C6-C7-C8 64°; C6-C7-C8-C9 54°	0.000
2	H16-N1-C2-O3 -8°; N1-C2-C4-C5 2°; C5-C6-C7-C8 -65°; C6-C7-C8-C9 -58°	0.000
3	H16-N1-C2-O3 5°; N1-C2-C4-C5 0°; C5-C6-C7-C8 33°; C6-C7-C8-C9 79°	0.000
4	H16-N1-C2-O3 -151°; N1-C2-C4-C5 -159°; C5-C6-C7-C8 72°; C6-C7-C8-C9 -116°	0.182
5	H16-N1-C2-O3 -150°; N1-C2-C4-C5 -159°; C5-C6-C7-C8 -61°; C6-C7-C8-C9 -66°	0.188

## NC(=O)c1cc(O)[nH]n1

conformer	shape	relative energy (eV)
1	H10-N1-C2-O3 2°; N1-C2-C4-C5 180°; C5-C6-O7-H13 -1°	0.000
2	H10-N1-C2-O3 1°; N1-C2-C4-C5 -180°; C5-C6-O7-H13 179°	0.148
3	H10-N1-C2-O3 -158°; N1-C2-C4-C5 21°; C5-C6-O7-H13 0°	0.290

14
NC(=O)c1cc(O)[nH]n1 conformer 1, 0.000 eV
N -0.0642 2.5275 -1.0225
C 0.1500 1.8516 0.1289
O 0.4219 2.3808 1.1915
C 0.0238 0.3779 0.0094
C 0.1996 -0.5581 1.0498
C -0.0245 -1.7633 0.4317
O -0.0184 -3.0462 0.8408
N -0.3055 -1.5132 -0.8636
N -0.2818 -0.1955 -1.1490
H 0.0245 3.5254 -1.0191
H -0.2620 2.0271 -1.8690
H 0.4481 -0.3565 2.0750
H 0.2047 -3.0711 1.7731
H -0.5162 -2.1864 -1.5767

14
NC(=O)c1cc(O)[nH]n1 conformer 2, 0.148 eV
N 2.1668 -1.5783 0.5043
C 0.8971 -1.4046 0.9376
O 0.3811 -2.0637 1.8212
C 0.1530 -0.3236 0.2424
C -1.1754 0.0698 0.4984
C -1.3869 1.0879 -0.3942
O -2.4985 1.8245 -0.5836
N -0.2438 1.2504 -1.1043
N 0.7230 0.3862 -0.7257
H 2.7235 -2.2989 0.9220
H 2.5278 -1.0065 -0.2362
H -1.8567 -0.3355 1.2212
H -2.3567 2.4855 -1.2640
H -0.0542 1.9066 -1.8390

14
NC(=O)c1cc(O)[nH]n1 conformer 3, 0.290 eV
N -0.3710 -0.3349 -2.4985
C -0.6671 0.7180 -1.6698
O -1.1318 1.7597 -2.0749
C -0.3107 0.4770 -0.2451
C 0.6162 -0.4622 0.2769
C 0.5510 -0.2558 1.6335
O 1.1758 -0.7943 2.6986
N -0.3520 0.7187 1.8476
N -0.8964 1.1889 0.7076
H -0.3151 -1.2583 -2.1102
H -0.7217 -0.2555 -3.4371
H 1.2625 -1.1376 -0.2538
H 1.7937 -1.4604 2.3918
H -0.6335 1.0965 2.7335

## NC(=O)c1cc[nH]n1

conformer	shape	relative energy (eV)
1	H9-N1-C2-O3 -179°; N1-C2-C4-C5 180°	0.000
2	H9-N1-C2-O3 -159°; N1-C2-C4-C5 20°	0.262

13
NC(=O)c1cc[nH]n1 conformer 1, 0.000 eV
N 0.6918 -2.1763 0.8505
C 0.9430 -1.3161 -0.1631
O 1.7555 -1.5222 -1.0459
C 0.1415 -0.0679 -0.1249
C 0.1982 0.9976 -1.0423
C -0.7251 1.8997 -0.5732
N -1.2602 1.3545 0.5460
N -0.7492 0.1548 0.8408
H -0.0037 -1.9550 1.5383
H 1.1872 -3.0467 0.8763
H 0.8268 1.0715 -1.9096
H -1.0393 2.8621 -0.9348
H -1.9664 1.7441 1.1419

13
NC(=O)c1cc[nH]n1 conformer 2, 0.262 eV
N -2.2418 -0.2916 -0.6591
C -1.3745 -0.9254 0.1922
O -1.7019 -1.8687 0.8772
C -0.0192 -0.3128 0.2344
C 0.3754 0.9884 -0.1526
C 1.7251 1.0297 0.1018
N 2.0501 -0.1867 0.5953
N 1.0114 -1.0214 0.6888
H -1.8766 0.2544 -1.4169
H -3.1209 -0.7548 -0.8068
H -0.2383 1.7902 -0.5211
H 2.4561 1.8089 -0.0161
H 2.9549 -0.5101 0.8829

## NCc1cc(-c2ccc([N+](=O)[O-])cc2)[nH]n1

conformer	shape	relative energy (eV)
1	H17-N1-C2-C3 -176°; N1-C2-C3-C4 41°; C4-C5-C6-C7 -25°; C8-C9-N10-O11 0°	0.000
2	H17-N1-C2-C3 58°; N1-C2-C3-C4 86°; C4-C5-C6-C7 -152°; C8-C9-N10-O11 -179°	0.016
3	H17-N1-C2-C3 58°; N1-C2-C3-C4 -175°; C4-C5-C6-C7 27°; C8-C9-N10-O11 -180°	0.017
4	H17-N1-C2-C3 -57°; N1-C2-C3-C4 105°; C4-C5-C6-C7 155°; C8-C9-N10-O11 -179°	0.021